Conformers, calculated (isolated molecules, atoms numbered as in the SMILES, hydrogens last, machine-learned potential, ±0.4 kJ/mol)

**O=C(O)C/N=C/C=C/c1cccs1**

| conformer | shape | energy above the lowest (kJ/mol) |
| --- | --- | --- |
| 1 | O1-C2-O3-H14 178°; O1-C2-C4-N5 -168°; C2-C4-N5-C6 144°; N5-C6-C7-C8 -179°; C7-C8-C9-C10 -179°; hydrogen bond O3-H···N5 1.95 Å | 0.00 |
| 2 | O1-C2-O3-H14 -180°; O1-C2-C4-N5 180°; C2-C4-N5-C6 179°; N5-C6-C7-C8 -179°; C7-C8-C9-C10 -179°; hydrogen bond O3-H···N5 1.93 Å | 1.96 |
| 3 | O1-C2-O3-H14 -179°; O1-C2-C4-N5 168°; C2-C4-N5-C6 -141°; N5-C6-C7-C8 180°; C7-C8-C9-C10 1°; hydrogen bond O3-H···N5 1.95 Å | 4.23 |
| 4 | O1-C2-O3-H14 180°; O1-C2-C4-N5 -180°; C2-C4-N5-C6 -179°; N5-C6-C7-C8 180°; C7-C8-C9-C10 0°; hydrogen bond O3-H···N5 1.92 Å | 6.13 |
| 5 | O1-C2-O3-H14 1°; O1-C2-C4-N5 27°; C2-C4-N5-C6 -95°; N5-C6-C7-C8 -180°; C7-C8-C9-C10 -180° | 8.07 |

**O=C(O)C/N=C\C=C/c1cccs1**

| conformer | shape | energy above the lowest (kJ/mol) |
| --- | --- | --- |
| 1 | O1-C2-O3-H14 180°; O1-C2-C4-N5 -178°; C2-C4-N5-C6 174°; N5-C6-C7-C8 -168°; C7-C8-C9-C10 31°; hydrogen bond O3-H···N5 1.91 Å | 0.00 |
| 2 | O1-C2-O3-H14 1°; O1-C2-C4-N5 29°; C2-C4-N5-C6 -84°; N5-C6-C7-C8 -160°; C7-C8-C9-C10 30° | 10.90 |

**O=C(O)C/N=C\C=C\c1cccs1**

| conformer | shape | energy above the lowest (kJ/mol) |
| --- | --- | --- |
| 1 | O1-C2-O3-H14 -180°; O1-C2-C4-N5 -180°; C2-C4-N5-C6 180°; N5-C6-C7-C8 180°; C7-C8-C9-C10 -180°; hydrogen bond O3-H···N5 1.90 Å | 0.00 |
| 2 | O1-C2-O3-H14 -180°; O1-C2-C4-N5 180°; C2-C4-N5-C6 180°; N5-C6-C7-C8 -180°; C7-C8-C9-C10 0°; hydrogen bond O3-H···N5 1.90 Å | 4.50 |
| 3 | O1-C2-O3-H14 1°; O1-C2-C4-N5 22°; C2-C4-N5-C6 -76°; N5-C6-C7-C8 -178°; C7-C8-C9-C10 178° | 12.00 |
| 4 | O1-C2-O3-H14 1°; O1-C2-C4-N5 -137°; C2-C4-N5-C6 -93°; N5-C6-C7-C8 -178°; C7-C8-C9-C10 179° | 16.38 |

**NC(=O)c1ccc(/N=N\COc2cc(S(N)(=O)=O)c(NO)[nH]2)cc1**

| conformer | shape | energy above the lowest (kJ/mol) |
| --- | --- | --- |
| 1 | H25-N1-C2-O3 9°; N1-C2-C4-C5 162°; C6-C7-N8-N9 107°; N8-N9-C10-O11 -162°; N9-C10-O11-C12 -74°; hydrogen bond N20-H···O18 2.08 Å | 0.00 |
| 2 | H25-N1-C2-O3 -158°; N1-C2-C4-C5 -159°; C6-C7-N8-N9 -114°; N8-N9-C10-O11 141°; N9-C10-O11-C12 -72°; hydrogen bond N20-H···O18 2.10 Å | 2.95 |
| 3 | H25-N1-C2-O3 9°; N1-C2-C4-C5 162°; C6-C7-N8-N9 -101°; N8-N9-C10-O11 175°; N9-C10-O11-C12 178°; hydrogen bond N20-H···O17 2.05 Å | 6.79 |
| 4 | H25-N1-C2-O3 -159°; N1-C2-C4-C5 -161°; C6-C7-N8-N9 -117°; N8-N9-C10-O11 141°; N9-C10-O11-C12 -73°; hydrogen bond N20-H···O17 2.09 Å | 9.39 |

**CC(C)[C@H](O)Cc1ccco1**

| conformer | shape | energy above the lowest (kJ/mol) |
| --- | --- | --- |
| 1 | C1-C2-C4-O5 -57°; C2-C4-O5-H20 -172°; C2-C4-C6-C7 178°; C4-C6-C7-C8 -100° | 0.00 |
| 2 | C1-C2-C4-O5 -178°; C2-C4-O5-H20 -75°; C2-C4-C6-C7 53°; C4-C6-C7-C8 -121° | 0.67 |
| 3 | C1-C2-C4-O5 65°; C2-C4-O5-H20 -175°; C2-C4-C6-C7 -177°; C4-C6-C7-C8 -100° | 1.18 |
| 4 | C1-C2-C4-O5 -167°; C2-C4-O5-H20 -173°; C2-C4-C6-C7 -169°; C4-C6-C7-C8 116° | 2.34 |
| 5 | C1-C2-C4-O5 60°; C2-C4-O5-H20 173°; C2-C4-C6-C7 -58°; C4-C6-C7-C8 115° | 5.78 |

**C=CCOCSC**

| conformer | shape | energy above the lowest (kJ/mol) |
| --- | --- | --- |
| 1 | C1-C2-C3-O4 -121°; C2-C3-O4-C5 69°; C3-O4-C5-S6 70°; O4-C5-S6-C7 63° | 0.00 |
| 2 | C1-C2-C3-O4 0°; C2-C3-O4-C5 176°; C3-O4-C5-S6 -72°; O4-C5-S6-C7 -64° | 1.52 |
| 3 | C1-C2-C3-O4 126°; C2-C3-O4-C5 174°; C3-O4-C5-S6 -73°; O4-C5-S6-C7 -66° | 2.84 |
| 4 | C1-C2-C3-O4 -122°; C2-C3-O4-C5 -83°; C3-O4-C5-S6 -73°; O4-C5-S6-C7 -64° | 7.52 |
| 5 | C1-C2-C3-O4 -125°; C2-C3-O4-C5 72°; C3-O4-C5-S6 -177°; O4-C5-S6-C7 69° | 10.71 |